# Computed geometry (isolated molecules, Å, at the energy minimum)

51
C15H27BrN6O2
H -6.358 1.959 0.041
H -1.561 2.703 1.047
C 2.200 0.882 -1.037
H -0.397 -2.176 -3.013
H 4.737 -2.294 3.921
C -2.498 2.354 0.611
O -0.554 1.536 -1.504
H 3.400 1.190 -2.848
C 2.436 -1.997 1.980
H 2.876 0.947 -0.191
H 5.079 -0.722 3.183
C 4.490 -1.632 3.092
C -3.348 0.336 -0.669
N -0.401 -1.393 -2.374
H 3.435 -3.895 2.183
C -0.291 0.676 -0.669
H 4.905 -1.625 1.113
Br 4.292 -0.917 -1.949
H -3.367 2.742 2.547
C 3.515 -3.003 1.561
H 1.120 0.556 -3.491
H 3.439 -3.286 0.514
H -5.194 -0.198 0.312
C 2.877 0.404 -2.316
C -5.270 1.895 0.031
H 1.778 1.865 -1.247
N -1.102 0.328 0.342
C 1.752 -0.244 -3.095
N 3.030 -1.352 3.135
N 1.170 -0.980 0.400
H -3.037 0.873 -1.568
N 4.773 -2.319 1.841
C 1.034 -0.086 -0.770
H -4.897 2.681 -0.634
H -2.835 0.395 1.420
C 0.956 -1.010 -2.036
H -0.831 -0.500 0.848
N 2.309 -1.032 0.876
H 2.841 -0.360 3.127
H 1.499 -1.922 -1.780
H 2.086 -0.877 -3.914
C -2.469 0.827 0.486
C -4.846 0.514 -0.440
H -2.552 2.789 -0.385
H 1.463 -2.443 2.195
H -3.816 3.911 1.300
O -4.844 2.119 1.365
H -5.374 0.280 -1.368
C -3.637 2.848 1.496
H -3.135 -0.721 -0.841
H -0.882 -0.625 -2.826

Structure: N[C@H]1C[C@H](Br)C[C@@]1(/N=N/[C@H]1CNCN1)C(=O)N[C@@H]1CCCOCC1

51
C15H27BrN6O2
H -4.170 2.675 -1.751
H -3.777 2.177 -0.100
H -0.700 -4.740 0.070
H 2.906 -1.191 -0.772
C 1.084 -1.745 0.223
H -4.127 -1.363 -1.452
H 0.674 1.040 2.811
C 3.208 -3.144 -0.008
O 2.348 0.572 1.019
H -0.255 -0.280 -0.551
H -0.884 0.971 2.311
H -3.582 -0.537 0.020
C 1.163 3.597 2.031
C -3.745 -0.428 -1.052
H 0.757 4.293 2.760
Br 0.269 5.502 0.086
H 3.855 -3.576 -0.780
C 0.692 2.070 0.187
C 1.783 3.074 -0.212
N 0.622 -0.392 -0.066
H 1.706 3.351 -1.260
H 2.758 2.623 -0.026
H 2.017 3.077 2.474
H -5.021 0.626 -2.213
N -0.327 2.009 -0.877
C 0.133 2.568 1.578
C 1.633 4.246 0.746
H 1.582 -4.682 -1.093
C 2.304 -2.089 -0.635
C 0.129 -4.124 0.428
C 1.440 -4.757 -0.009
C -0.086 -2.691 -0.041
H -0.288 -2.679 -1.117
H -2.481 -0.307 -2.659
H 3.841 -2.677 0.744
N -2.462 -0.066 -1.677
H 1.437 -5.815 0.251
H -0.802 3.078 1.351
N -0.148 1.597 2.609
H 1.958 -2.400 -1.624
N -4.668 0.677 -1.265
O 2.527 -4.174 0.685
C 1.301 0.675 0.389
H -2.007 1.846 -2.468
H 2.526 4.854 0.842
N -1.434 1.641 -0.458
C -3.805 1.854 -1.141
H 0.107 -4.161 1.519
H -0.977 -2.289 0.447
H 1.371 -1.779 1.276
C -2.385 1.392 -1.552

Structure: N[C@H]1C[C@H](Br)C[C@@]1(/N=N/[C@@H]1CNCN1)C(=O)N[C@H]1CCCOCC1

40
C11H19BrClN3O4S
C -0.921 1.551 0.558
N 2.729 0.322 1.820
H -0.196 -4.209 1.004
O 0.178 0.868 1.028
O -0.271 -1.152 0.170
H -2.338 3.191 -1.044
H -3.530 2.499 0.702
Cl -0.934 -1.140 -3.057
H -1.602 1.136 -2.998
H 0.969 2.646 0.988
H -2.499 0.251 1.097
H 2.169 0.944 2.389
C 1.906 -0.739 1.269
C -0.672 0.588 -2.975
C 1.081 -3.058 2.073
C 1.379 -1.608 2.413
S 1.606 0.235 -1.212
H 0.180 2.144 -1.693
H -4.220 1.257 -0.348
H 1.234 0.431 -4.038
C 0.542 1.151 -3.628
N -0.855 2.826 0.495
H 0.883 -3.632 2.971
Br 2.832 -3.927 1.464
C -2.207 0.856 0.236
O 0.378 3.387 0.781
H -0.628 -2.900 -0.767
H 3.144 0.872 1.079
H 1.092 -2.522 -0.556
O -3.023 2.567 -1.305
H -2.041 0.163 -0.586
H 0.463 2.087 -4.160
C 0.418 1.180 -2.119
C -3.319 1.827 -0.132
H 2.144 -1.600 3.185
N 0.047 -3.241 1.148
H 0.465 -1.175 2.826
C 0.754 -0.232 0.355
H 2.560 -1.353 0.648
C 0.107 -2.493 -0.080

Structure: N[C@H]1C[C@H](Br)NCO[C@]1(O/C(CCO)=N\O)S[C@H]1C[C@H]1Cl

40
C11H19BrClN3O4S
O -0.632 -0.555 -1.537
C 0.648 -0.890 3.314
C 2.786 -1.994 -0.118
C -0.493 2.560 -1.498
H 0.125 1.719 1.653
H 1.586 -1.923 -1.969
N -1.636 1.012 -3.019
H 0.689 0.866 4.172
Br -3.359 2.902 -1.668
C 2.215 -1.326 -1.325
C 0.072 0.214 -0.616
O 0.231 -0.550 0.579
H 0.034 -2.634 2.240
H 1.223 2.300 0.601
H -1.511 1.488 0.051
H 0.880 -1.414 4.243
H 2.874 -1.408 0.781
H -3.787 -0.807 1.527
H -2.221 0.924 -3.833
C -1.844 -0.057 -2.073
C -0.396 -1.678 2.546
N 0.231 2.262 0.803
C 3.682 -1.688 -1.272
C -0.834 -0.939 1.322
H -1.516 3.028 -3.337
O -2.968 -1.165 1.877
H 4.404 -0.896 -1.140
H -2.512 0.239 -1.265
H -1.264 -1.865 3.171
Cl 2.341 -3.657 0.213
C -0.486 1.625 -0.289
O 0.099 0.397 3.581
H 0.459 2.499 -2.034
N -2.022 -0.659 0.960
H 3.995 -2.512 -1.895
H 1.562 -0.799 2.725
H -2.272 -0.903 -2.602
S 1.797 0.391 -1.236
H -0.597 3.570 -1.111
C -1.583 2.319 -2.521

Structure: N[C@H]1C[C@H](Br)NCO[C@@]1(O/C(CCO)=N/O)S[C@H]1C[C@@H]1Cl